## Computed enthalpies of isomers (gas phase, 298.15 K)

### C10H22S2Si (±0.01 eV)

| isomer | enthalpy above the lowest of these (eV) |
| --- | --- |
| C[Si](C)(C)C[C@]1(S)CCC[C@H](S)C1 | 0.000 |
| C[Si](C)(C)C[C@]1(S)CCC[C@@H](S)C1 | 0.008 |

### C7H15NO (±0.018 eV)

| isomer | enthalpy above the lowest of these (eV) |
| --- | --- |
| CCNC(=O)[C@H](C)CC | 0.000 |
| C/N=C(/O)CC(C)(C)C | 0.576 |
| CC(C)C[C@H](N)CC=O | 0.814 |
| CC(C)C[C@H](C=O)CN | 0.918 |
| CCC[C@H](CN)CC=O | 0.990 |
| CC[C@H](CC=O)CCN | 1.019 |
| C/N=C(/CO)CC(C)C | 1.121 |
| CCC/C(CCO)=N\C | 1.193 |
| CC/C(CCCO)=N\C | 1.238 |
| CC[C@H](CC=O)N(C)C | 1.495 |
| C=CC[C@H](CN)COC | 1.948 |
| COC[C@H](CN)C1CC1 | 2.188 |

### C5H12N2O2Si (±0.009 eV)

| isomer | enthalpy above the lowest of these (eV) |
| --- | --- |
| C[Si](C)(C)/C=N/C[N+](=O)[O-] | 0.000 |
| C[Si](C)(C)/C=N\C[N+](=O)[O-] | 0.164 |

### C15H29N3O (±0.013 eV)

| isomer | enthalpy above the lowest of these (eV) |
| --- | --- |
| CC(C)(C[C@H]1CCNN[C@H]2NCCC[C@H]12)[C@@H]1CCO1 | 0.000 |
| CC(C)(C[C@H]1CCNN[C@@H]2NCCC[C@H]12)[C@H]1CCO1 | 0.060 |
| CC(C)(C[C@H]1CCNN[C@H]2NCCC[C@H]12)[C@H]1CCO1 | 0.181 |
| CC(C)(C[C@H]1CCNN[C@@H]2NCCC[C@H]12)[C@@H]1CCO1 | 0.242 |

### C8H11F3O4 (±0.03 eV)

| isomer | enthalpy above the lowest of these (eV) |
| --- | --- |
| CC(=O)OCC(=O)O[C@H](C)CC(F)(F)F | 0.000 |
| C[C@H](COC(F)(F)F)OC(=O)C[C@@H]1CO1 | 1.714 |

### C11H11NO (±0.02 eV)

| isomer | enthalpy above the lowest of these (eV) |
| --- | --- |
| N#CCC(=O)CCc1ccccc1 | 0.000 |
| N#Cc1ccc(CCCC=O)cc1 | 0.089 |
| c1coc(CCc2ccncc2)c1 | 0.423 |
| C=CCC(=O)/N=C/c1ccccc1 | 0.586 |
| NC(=O)CC#CCc1ccccc1 | 0.691 |
| COc1ccc(/C=C/CC#N)cc1 | 0.839 |
| COC/C=C/c1ccc(C#N)cc1 | 0.971 |
| C#CCC(=O)NCc1ccccc1 | 1.015 |
| C#CCNC(=O)Cc1ccccc1 | 1.100 |
| CC#CCC(=O)Cc1ccncc1 | 1.518 |
| C#CCCC(=O)Cc1ccncc1 | 1.652 |
| C#CC/C=N/COc1ccccc1 | 2.419 |